# Calculated conformers of CC(C)[C@H]1C[C@@H]1/C=C/CCl (isolated molecules, atoms numbered as in the SMILES, hydrogens last, ±0.1 kcal/mol)

conformer: shape | relative energy (kcal/mol)
1: C1-C2-C4-C5 -153°; C5-C6-C7-C8 17°; C7-C8-C9-Cl10 115° | 0.00
2: C1-C2-C4-C5 -154°; C5-C6-C7-C8 -91°; C7-C8-C9-Cl10 -117° | 0.15
3: C1-C2-C4-C5 -152°; C5-C6-C7-C8 14°; C7-C8-C9-Cl10 -118° | 0.20
4: C1-C2-C4-C5 -154°; C5-C6-C7-C8 -37°; C7-C8-C9-Cl10 -117° | 0.49
5: C1-C2-C4-C5 -154°; C5-C6-C7-C8 -33°; C7-C8-C9-Cl10 -1° | 1.66